Enthalpies of homolysis (computed, gas phase, 298.15 K, from a machine-learned potential, ±2 kJ/mol):

NCC(N)C(=O)NCO

{"bond": "C-N", "radicals_formed": "[NH2] + [CH2]C(N)C(=O)NCO", "enthalpy_of_homolysis_kj_per_mol": 370}
{"bond": "C-C", "radicals_formed": "[CH2]N + N[CH]C(=O)NCO", "enthalpy_of_homolysis_kj_per_mol": 298}
{"bond": "C-N", "radicals_formed": "NC[CH]C(=O)NCO + [NH2]", "enthalpy_of_homolysis_kj_per_mol": 353}
{"bond": "C-C", "radicals_formed": "N[CH]CN + O=[C]NCO", "enthalpy_of_homolysis_kj_per_mol": 352}
{"bond": "C-N", "radicals_formed": "NCC(N)[C]=O + [NH]CO", "enthalpy_of_homolysis_kj_per_mol": 417}
{"bond": "C-N", "radicals_formed": "[NH]C(=O)C(N)CN + [CH2]O", "enthalpy_of_homolysis_kj_per_mol": 422}
{"bond": "C-O", "radicals_formed": "[CH2]NC(=O)C(N)CN + [OH]", "enthalpy_of_homolysis_kj_per_mol": 381}
{"bond": "N-H", "radicals_formed": "[NH]CC(N)C(=O)NCO + [H]", "enthalpy_of_homolysis_kj_per_mol": 425}
{"bond": "C-H", "radicals_formed": "N[CH]C(N)C(=O)NCO + [H]", "enthalpy_of_homolysis_kj_per_mol": 395}
{"bond": "C-H", "radicals_formed": "NC[C](N)C(=O)NCO + [H]", "enthalpy_of_homolysis_kj_per_mol": 342}
{"bond": "N-H", "radicals_formed": "[NH]C(CN)C(=O)NCO + [H]", "enthalpy_of_homolysis_kj_per_mol": 422}
{"bond": "N-H", "radicals_formed": "NCC(N)C(=O)[N]CO + [H]", "enthalpy_of_homolysis_kj_per_mol": 465}
{"bond": "C-H", "radicals_formed": "NCC(N)C(=O)N[CH]O + [H]", "enthalpy_of_homolysis_kj_per_mol": 384}
{"bond": "O-H", "radicals_formed": "NCC(N)C(=O)NC[O] + [H]", "enthalpy_of_homolysis_kj_per_mol": 446}

C=C(C)PC

{"bond": "C-C", "radicals_formed": "C=[C]PC + [CH3]", "enthalpy_of_homolysis_kj_per_mol": 387}
{"bond": "C-P", "radicals_formed": "C=[C]C + C[PH]", "enthalpy_of_homolysis_kj_per_mol": 332}
{"bond": "C-P", "radicals_formed": "C=C(C)[PH] + [CH3]", "enthalpy_of_homolysis_kj_per_mol": 285}
{"bond": "C-H", "radicals_formed": "[CH]=C(C)PC + [H]", "enthalpy_of_homolysis_kj_per_mol": 455}
{"bond": "C-H", "radicals_formed": "[CH2]C(=C)PC + [H]", "enthalpy_of_homolysis_kj_per_mol": 371}
{"bond": "P-H", "radicals_formed": "C=C(C)[P]C + [H]", "enthalpy_of_homolysis_kj_per_mol": 320}
{"bond": "C-H", "radicals_formed": "[CH2]PC(=C)C + [H]", "enthalpy_of_homolysis_kj_per_mol": 409}

FC1CC1C(F)(F)F

{"bond": "C-F", "radicals_formed": "[F] + FC(F)(F)C1[CH]C1", "enthalpy_of_homolysis_kj_per_mol": 498}
{"bond": "C-C", "radicals_formed": "FC1[CH]C1 + F[C](F)F", "enthalpy_of_homolysis_kj_per_mol": 452}
{"bond": "C-F", "radicals_formed": "F[C](F)C1CC1F + [F]", "enthalpy_of_homolysis_kj_per_mol": 528}
{"bond": "C-H", "radicals_formed": "F[C]1CC1C(F)(F)F + [H]", "enthalpy_of_homolysis_kj_per_mol": 456}
{"bond": "C-H", "radicals_formed": "FC1[CH]C1C(F)(F)F + [H]", "enthalpy_of_homolysis_kj_per_mol": 462}
{"bond": "C-H", "radicals_formed": "FC1C[C]1C(F)(F)F + [H]", "enthalpy_of_homolysis_kj_per_mol": 467}

N#CCC(=O)CCN

{"bond": "C-C", "radicals_formed": "[C]#N + [CH2]C(=O)CCN", "enthalpy_of_homolysis_kj_per_mol": 472}
{"bond": "C-C", "radicals_formed": "[CH2]C#N + NCC[C]=O", "enthalpy_of_homolysis_kj_per_mol": 316}
{"bond": "C-C", "radicals_formed": "N#CC[C]=O + [CH2]CN", "enthalpy_of_homolysis_kj_per_mol": 369}
{"bond": "C-C", "radicals_formed": "[CH2]C(=O)CC#N + [CH2]N", "enthalpy_of_homolysis_kj_per_mol": 325}
{"bond": "C-N", "radicals_formed": "[CH2]CC(=O)CC#N + [NH2]", "enthalpy_of_homolysis_kj_per_mol": 363}
{"bond": "C-H", "radicals_formed": "N#C[CH]C(=O)CCN + [H]", "enthalpy_of_homolysis_kj_per_mol": 380}
{"bond": "C-H", "radicals_formed": "N#CCC(=O)[CH]CN + [H]", "enthalpy_of_homolysis_kj_per_mol": 390}
{"bond": "C-H", "radicals_formed": "N#CCC(=O)C[CH]N + [H]", "enthalpy_of_homolysis_kj_per_mol": 380}
{"bond": "N-H", "radicals_formed": "N#CCC(=O)CC[NH] + [H]", "enthalpy_of_homolysis_kj_per_mol": 422}

CC(=O)c1nc2ccc(-c3ccccc3)cc2[nH]1

{"bond": "C-C", "radicals_formed": "[CH3] + O=[C]c1nc2ccc(-c3ccccc3)cc2[nH]1", "enthalpy_of_homolysis_kj_per_mol": 381}
{"bond": "C-C", "radicals_formed": "C[C]=O + [c]1nc2ccc(-c3ccccc3)cc2[nH]1", "enthalpy_of_homolysis_kj_per_mol": 440}
{"bond": "C-C", "radicals_formed": "CC(=O)c1nc2cc[c]cc2[nH]1 + [c]1ccccc1", "enthalpy_of_homolysis_kj_per_mol": 495}
{"bond": "C-H", "radicals_formed": "[CH2]C(=O)c1nc2ccc(-c3ccccc3)cc2[nH]1 + [H]", "enthalpy_of_homolysis_kj_per_mol": 399}
{"bond": "C-H", "radicals_formed": "CC(=O)c1nc2[c]cc(-c3ccccc3)cc2[nH]1 + [H]", "enthalpy_of_homolysis_kj_per_mol": 480}
{"bond": "C-H", "radicals_formed": "CC(=O)c1nc2c[c]c(-c3ccccc3)cc2[nH]1 + [H]", "enthalpy_of_homolysis_kj_per_mol": 473}
{"bond": "C-H", "radicals_formed": "CC(=O)c1nc2ccc(-c3[c]cccc3)cc2[nH]1 + [H]", "enthalpy_of_homolysis_kj_per_mol": 470}
{"bond": "C-H", "radicals_formed": "CC(=O)c1nc2ccc(-c3c[c]ccc3)cc2[nH]1 + [H]", "enthalpy_of_homolysis_kj_per_mol": 471}
{"bond": "C-H", "radicals_formed": "CC(=O)c1nc2ccc(-c3cc[c]cc3)cc2[nH]1 + [H]", "enthalpy_of_homolysis_kj_per_mol": 473}
{"bond": "C-H", "radicals_formed": "CC(=O)c1nc2ccc(-c3ccccc3)[c]c2[nH]1 + [H]", "enthalpy_of_homolysis_kj_per_mol": 476}
{"bond": "N-H", "radicals_formed": "CC(=O)C1=Nc2ccc(-c3ccccc3)cc2[N]1 + [H]", "enthalpy_of_homolysis_kj_per_mol": 433}

N#CCC(N)CC1CC1

{"bond": "C-C", "radicals_formed": "[C]#N + [CH2]C(N)CC1CC1", "enthalpy_of_homolysis_kj_per_mol": 514}
{"bond": "C-C", "radicals_formed": "[CH2]C#N + N[CH]CC1CC1", "enthalpy_of_homolysis_kj_per_mol": 325}
{"bond": "C-N", "radicals_formed": "N#CC[CH]CC1CC1 + [NH2]", "enthalpy_of_homolysis_kj_per_mol": 368}
{"bond": "C-C", "radicals_formed": "N#CC[CH]N + [CH2]C1CC1", "enthalpy_of_homolysis_kj_per_mol": 339}
{"bond": "C-C", "radicals_formed": "[CH2]C(N)CC#N + [CH]1CC1", "enthalpy_of_homolysis_kj_per_mol": 416}
{"bond": "C-H", "radicals_formed": "N#C[CH]C(N)CC1CC1 + [H]", "enthalpy_of_homolysis_kj_per_mol": 394}
{"bond": "C-H", "radicals_formed": "N#CC[C](N)CC1CC1 + [H]", "enthalpy_of_homolysis_kj_per_mol": 384}
{"bond": "N-H", "radicals_formed": "N#CCC([NH])CC1CC1 + [H]", "enthalpy_of_homolysis_kj_per_mol": 424}
{"bond": "C-H", "radicals_formed": "N#CCC(N)[CH]C1CC1 + [H]", "enthalpy_of_homolysis_kj_per_mol": 408}
{"bond": "C-H", "radicals_formed": "N#CCC(N)C[C]1CC1 + [H]", "enthalpy_of_homolysis_kj_per_mol": 444}
{"bond": "C-H", "radicals_formed": "N#CCC(N)CC1[CH]C1 + [H]", "enthalpy_of_homolysis_kj_per_mol": 456}

CS(=O)C1NC1CCO

{"bond": "C-S", "radicals_formed": "[CH3] + O=[S]C1NC1CCO", "enthalpy_of_homolysis_kj_per_mol": 232}
{"bond": "C-S", "radicals_formed": "C[S]=O + OCCC1[CH]N1", "enthalpy_of_homolysis_kj_per_mol": 257}
{"bond": "C-C", "radicals_formed": "CS(=O)C1[CH]N1 + [CH2]CO", "enthalpy_of_homolysis_kj_per_mol": 414}
{"bond": "C-C", "radicals_formed": "[CH2]C1NC1S(C)=O + [CH2]O", "enthalpy_of_homolysis_kj_per_mol": 361}
{"bond": "C-O", "radicals_formed": "[CH2]CC1NC1S(C)=O + [OH]", "enthalpy_of_homolysis_kj_per_mol": 401}
{"bond": "C-H", "radicals_formed": "[CH2]S(=O)C1NC1CCO + [H]", "enthalpy_of_homolysis_kj_per_mol": 429}
{"bond": "C-H", "radicals_formed": "CS(=O)[C]1NC1CCO + [H]", "enthalpy_of_homolysis_kj_per_mol": 430}
{"bond": "N-H", "radicals_formed": "CS(=O)C1[N]C1CCO + [H]", "enthalpy_of_homolysis_kj_per_mol": 408}
{"bond": "C-H", "radicals_formed": "CS(=O)C1N[C]1CCO + [H]", "enthalpy_of_homolysis_kj_per_mol": 433}
{"bond": "C-H", "radicals_formed": "CS(=O)C1NC1[CH]CO + [H]", "enthalpy_of_homolysis_kj_per_mol": 411}
{"bond": "C-H", "radicals_formed": "CS(=O)C1NC1C[CH]O + [H]", "enthalpy_of_homolysis_kj_per_mol": 385}
{"bond": "O-H", "radicals_formed": "CS(=O)C1NC1CC[O] + [H]", "enthalpy_of_homolysis_kj_per_mol": 446}

CC(C)C#Cc1ccsc1

{"bond": "C-C", "radicals_formed": "[CH3] + C[CH]C#Cc1ccsc1", "enthalpy_of_homolysis_kj_per_mol": 314}
{"bond": "C-C", "radicals_formed": "C[CH]C + [C]#Cc1ccsc1", "enthalpy_of_homolysis_kj_per_mol": 500}
{"bond": "C-C", "radicals_formed": "[C]#CC(C)C + [c]1ccsc1", "enthalpy_of_homolysis_kj_per_mol": 594}
{"bond": "C-H", "radicals_formed": "[CH2]C(C)C#Cc1ccsc1 + [H]", "enthalpy_of_homolysis_kj_per_mol": 432}
{"bond": "C-H", "radicals_formed": "C[C](C)C#Cc1ccsc1 + [H]", "enthalpy_of_homolysis_kj_per_mol": 350}
{"bond": "C-H", "radicals_formed": "CC(C)C#Cc1[c]csc1 + [H]", "enthalpy_of_homolysis_kj_per_mol": 487}
{"bond": "C-H", "radicals_formed": "CC(C)C#Cc1c[c]sc1 + [H]", "enthalpy_of_homolysis_kj_per_mol": 493}
{"bond": "C-H", "radicals_formed": "CC(C)C#Cc1[c]scc1 + [H]", "enthalpy_of_homolysis_kj_per_mol": 497}